Tautomers, computed (gas phase, 298.15 K, ±2 kJ/mol)

tautomer A	tautomer B	ΔH (A to B) (kJ/mol)	ΔG (A to B) (kJ/mol)
CC1CC(CN)CC=C1O	CC1CC(CN)CCC1=O	-44.5	-45.4
CC1=C(O)CCC(CN)C1	CC1CC(CN)CCC1=O	-39.7	-37.6
CC1CC(CO)CC=C1O	CC1CC(CO)CCC1=O	-43.8	-44.2
CC1=C(O)CCC(CO)C1	CC1CC(CO)CCC1=O	-39.4	-37.4
CC1=C(O)CCC(Cc2ccccc2)C1	CC1CC(Cc2ccccc2)CCC1=O	-39.1	-37.1
CC1CC(Cc2ccccc2)CC=C1O	CC1CC(Cc2ccccc2)CCC1=O	-43.6	-44.0
CC1CC(Cl)CC=C1O	CC1CC(Cl)CCC1=O	-43.1	-42.7
CC1=C(O)CCC(Cl)C1	CC1CC(Cl)CCC1=O	-38.4	-35.4
CC1=C(O)CCC(F)C1	CC1CC(F)CCC1=O	-39.4	-37.2
CC1CC(F)CC=C1O	CC1CC(F)CCC1=O	-44.3	-44.5
CC1=C(O)CCC(N(C)C)C1	CC1CC(N(C)C)CCC1=O	-42.4	-39.3
CC1CC(N(C)C)CC=C1O	CC1CC(N(C)C)CCC1=O	-46.4	-46.0
CC1CC(N)CC=C1O	CC1CC(N)CCC1=O	-44.3	-44.1
CC1=C(O)CCC(N)C1	CC1CC(N)CCC1=O	-39.2	-36.4
CC1CC(O)CC=C1O	CC1CC(O)CCC1=O	-44.3	-44.3
CC1=C(O)CCC(O)C1	CC1CC(O)CCC1=O	-38.9	-37.0
CC1CC(S(C)(=O)=O)CC=C1O	CC1CC(S(C)(=O)=O)CCC1=O	-38.9	-39.2
CC1=C(O)CCC(S(C)(=O)=O)C1	CC1CC(S(C)(=O)=O)CCC1=O	-34.2	-31.8
CC1=C(O)CCC([N+](=O)[O-])C1	CC1CC([N+](=O)[O-])CCC1=O	-33.3	-31.4
CC1CC([N+](=O)[O-])CC=C1O	CC1CC([N+](=O)[O-])CCC1=O	-38.3	-38.8
CC1CC(=[N+]([O-])O)CCC1=O	CC1CC([N+](=O)[O-])CCC1=O	-48.6	-48.0
CC1CC(=[N+]([O-])O)CC=C1O	CC1CC([N+](=O)[O-])CCC1=O	-83.8	-83.7
CC1CCC(O)=C(C(F)(F)F)C1	CC1CCC(=O)C(C(F)(F)F)C1	-27.4	-27.7
CC1CC=C(O)C(C(F)(F)F)C1	CC1CCC(=O)C(C(F)(F)F)C1	-37.9	-38.2
CC1CCC(O)=C(C(N)=O)C1	CC1CCC(=O)C(C(N)=O)C1	7.0	5.5
CC1CCC(=O)C(=C(N)O)C1	CC1CCC(=O)C(C(N)=O)C1	-13.7	-15.4
CC1CC=C(O)C(C(=N)O)C1	CC1CCC(=O)C(C(N)=O)C1	-92.6	-92.6
CC1CCC(=O)C(C(=N)O)C1	CC1CCC(=O)C(C(N)=O)C1	-53.1	-54.5